Molecules relaxed and distorted, computed positions (pm). Atoms in the order of the SMILES, hydrogens last

C=C(CO/C=C\CCl)c1ccc(Cl)cc1

908 zJ higher:
atom x y z
C1 -91.7 -24.7 -284.2
C2 -64.8 -43.1 -149.2
C3 -188.5 -114.0 -78.2
O4 -206.6 -66.5 62.2
C5 -227.2 67.1 57.2
C6 -161.8 145.3 145.2
C7 -84.0 112.1 258.9
Cl8 76.5 188.3 234.8
C9 71.0 -53.3 -91.2
C10 91.4 -137.5 20.1
C11 223.9 -133.6 79.8
C12 299.6 -21.4 43.9
Cl13 465.4 -19.3 117.7
C14 261.7 46.9 -50.5
C15 141.7 44.1 -142.1
H16 -193.5 -13.7 -313.4
H17 -12.7 23.9 -338.3
H18 -273.9 -96.5 -129.4
H19 -180.3 -230.8 -55.5
H20 -293.6 96.0 -26.9
H21 -202.5 259.6 151.2
H22 -51.6 -5.6 253.2
H23 -107.8 129.0 353.0
H24 31.1 -223.6 33.9
H25 255.0 -207.9 156.2
H26 340.7 141.4 -84.8
H27 130.5 115.6 -200.2

Relaxed:
atom x y z
C1 -96.9 -16.9 -279.2
C2 -75.9 -57.6 -153.5
C3 -190.0 -116.0 -74.5
O4 -198.3 -62.2 57.2
C5 -224.5 71.4 59.4
C6 -172.6 152.1 151.8
C7 -75.3 106.4 254.2
Cl8 81.3 192.9 234.6
C9 56.2 -49.8 -87.7
C10 92.0 -139.7 13.3
C11 216.4 -133.0 74.5
C12 306.1 -34.7 35.3
Cl13 460.5 -24.3 112.8
C14 273.0 56.8 -63.6
C15 148.3 49.0 -123.7
H16 -195.9 -20.6 -322.7
H17 -16.4 18.5 -341.9
H18 -283.9 -99.1 -127.9
H19 -177.5 -223.2 -60.4
H20 -292.7 107.3 -17.1
H21 -202.0 256.1 151.4
H22 -53.8 0.5 243.9
H23 -108.3 128.1 355.3
H24 22.5 -216.0 45.2
H25 243.7 -202.8 152.3
H26 343.1 134.2 -91.1
H27 121.0 122.7 -198.0

COc1ccc([C@H](O)CCC(C)=O)cc1

Relaxed:
atom x y z
C1 137.4 49.8 -469.1
O2 205.4 104.0 -357.7
C3 172.1 54.5 -235.4
C4 77.6 -45.0 -213.6
C5 51.6 -88.1 -83.2
C6 118.2 -33.4 25.3
C7 87.8 -75.2 167.2
O8 19.1 -198.9 164.9
C9 8.1 32.6 241.4
C10 -132.2 54.5 186.3
C11 -236.7 -40.8 239.8
C12 -377.8 -17.7 193.0
O13 -209.7 -131.1 316.5
C14 213.9 65.6 1.3
C15 240.9 109.6 -127.0
H16 176.4 101.5 -556.1
H17 29.9 66.7 -461.8
H18 156.5 -57.2 -478.8
H19 24.1 -90.1 -295.8
H20 -20.5 -166.8 -66.1
H21 183.1 -87.2 219.9
H22 -39.1 -202.1 241.7
H23 1.7 5.3 347.0
H24 64.4 125.7 235.5
H25 -167.3 155.5 209.1
H26 -133.1 47.4 77.1
H27 -409.0 84.2 215.8
H28 -444.7 -88.8 240.2
H29 -382.1 -29.2 84.6
H30 268.7 108.5 84.3
H31 315.1 185.8 -146.1

1325 zJ higher:
atom x y z
C1 136.1 43.5 -465.2
O2 201.2 87.9 -367.9
C3 160.5 40.9 -236.0
C4 80.3 -48.8 -225.7
C5 60.2 -77.6 -83.3
C6 119.5 -47.3 14.9
C7 89.0 -67.9 166.3
O8 24.2 -194.7 167.8
C9 14.3 25.3 225.5
C10 -131.6 53.7 189.6
C11 -234.8 -56.5 241.1
C12 -382.2 -27.8 198.0
O13 -218.6 -142.3 320.0
C14 213.0 67.8 2.2
C15 236.3 108.4 -127.8
H16 187.9 113.6 -559.0
H17 29.5 54.1 -468.9
H18 157.9 -58.2 -477.4
H19 20.9 -78.9 -299.8
H20 -19.8 -178.5 -66.5
H21 187.4 -92.2 215.3
H22 -47.2 -196.5 250.6
H23 15.7 0.2 352.9
H24 57.3 136.3 245.6
H25 -159.7 157.3 214.0
H26 -144.4 60.1 81.9
H27 -411.5 90.8 213.0
H28 -438.1 -98.9 232.6
H29 -390.6 -20.2 89.0
H30 256.4 109.7 76.6
H31 311.0 184.3 -134.7

C/N=C(\Cl)CCl

Relaxed:
atom x y z
C1 -52.4 -185.6 -8.6
N2 -2.1 -59.2 -59.2
C3 1.5 41.9 14.6
Cl4 -52.4 43.9 182.3
C5 50.8 174.1 -34.6
Cl6 201.5 220.5 48.1
H7 -158.7 -177.4 14.2
H8 -0.5 -214.4 82.8
H9 -38.0 -261.9 -84.2
H10 71.9 165.7 -140.6
H11 -21.8 252.3 -15.0

207 zJ higher:
atom x y z
C1 -60.4 -189.2 -7.8
N2 -3.8 -55.9 -52.6
C3 4.5 41.1 9.2
Cl4 -47.7 44.3 171.7
C5 49.5 181.2 -40.2
Cl6 197.9 223.5 49.1
H7 -151.9 -179.1 17.5
H8 -0.9 -215.2 79.1
H9 -30.3 -260.7 -86.2
H10 72.8 170.1 -139.8
H11 -17.8 254.0 -12.2

CC(=O)NC1=C[C@H](C2CC2)C1

Relaxed:
atom x y z
C1 -350.3 -234.6 8.9
C2 -255.3 -119.1 -10.9
O3 -276.9 -28.7 -88.9
N4 -142.9 -121.7 67.9
C5 -46.3 -22.4 66.9
C6 -28.8 94.2 2.8
C7 101.7 123.0 75.1
C8 227.2 133.8 -7.1
C9 241.2 54.3 -133.8
C10 224.2 203.9 -139.7
C11 80.0 -14.4 148.1
H12 -303.1 -320.8 55.7
H13 -390.9 -263.0 -87.7
H14 -432.7 -201.5 71.8
H15 -129.4 -199.5 129.8
H16 -86.8 147.4 -70.7
H17 95.4 207.4 144.2
H18 317.8 146.3 50.9
H19 156.8 -6.0 -163.9
H20 338.1 13.5 -157.7
H21 309.4 263.8 -167.9
H22 128.8 241.2 -173.8
H23 156.0 -88.7 123.8
H24 67.0 -8.4 256.2

802 zJ higher:
atom x y z
C1 -344.2 -227.8 6.3
C2 -258.4 -115.6 -2.6
O3 -262.5 -30.1 -87.1
N4 -147.4 -106.2 69.2
C5 -45.1 -28.0 73.2
C6 -31.8 94.9 10.0
C7 105.9 126.0 73.2
C8 243.3 134.8 -26.8
C9 237.9 52.0 -131.9
C10 221.1 189.4 -148.7
C11 79.0 -10.9 149.7
H12 -305.9 -316.6 65.1
H13 -378.9 -268.7 -85.5
H14 -427.8 -218.2 62.5
H15 -137.5 -200.9 123.6
H16 -70.1 146.5 -72.3
H17 91.0 212.9 153.4
H18 334.9 148.9 48.7
H19 151.3 -4.4 -168.7
H20 341.5 13.4 -158.6
H21 307.9 261.1 -170.9
H22 137.2 241.8 -162.8
H23 149.6 -89.9 115.8
H24 68.6 -17.8 241.9

C=C(C)/C=C\C(=O)OCc1ccncc1

Relaxed:
atom x y z
C1 303.9 -263.0 130.7
C2 202.2 -176.3 117.5
C3 111.0 -182.2 -1.6
C4 188.8 -73.0 220.4
C5 92.5 18.3 240.9
C6 -36.8 29.2 169.9
O7 -113.9 -60.6 147.1
O8 -61.5 157.9 137.3
C9 -182.5 178.8 62.1
C10 -161.4 143.1 -82.2
C11 -84.7 224.8 -164.7
C12 -64.4 187.0 -296.7
N13 -114.9 75.6 -350.6
C14 -188.4 -2.0 -270.7
C15 -214.2 26.8 -137.1
H16 371.2 -258.1 215.2
H17 321.0 -340.8 57.7
H18 100.7 -84.0 -47.9
H19 11.2 -214.8 26.4
H20 151.7 -250.8 -75.5
H21 273.6 -67.2 287.7
H22 108.0 93.8 316.8
H23 -262.9 120.2 105.7
H24 -203.3 284.9 73.2
H25 -41.1 316.2 -126.8
H26 -5.1 249.0 -362.8
H27 -228.4 -92.0 -315.5
H28 -272.3 -41.1 -76.4

719 zJ higher:
atom x y z
C1 298.1 -260.4 127.2
C2 201.6 -172.4 112.0
C3 112.4 -184.0 0.5
C4 186.0 -73.8 231.7
C5 86.3 12.2 248.1
C6 -33.1 31.3 162.6
O7 -119.7 -59.6 158.1
O8 -57.1 162.2 117.5
C9 -185.3 175.7 56.0
C10 -162.4 142.4 -72.9
C11 -75.9 224.6 -160.9
C12 -64.4 192.5 -302.3
N13 -114.2 89.1 -343.8
C14 -183.4 -6.9 -271.6
C15 -216.2 22.7 -124.1
H16 371.9 -250.4 198.5
H17 320.7 -347.7 54.2
H18 107.0 -96.3 -41.9
H19 15.2 -206.3 27.8
H20 155.9 -259.3 -77.3
H21 273.4 -69.9 289.1
H22 100.9 98.2 336.1
H23 -264.5 118.3 113.7
H24 -212.1 277.7 78.4
H25 -35.0 323.3 -126.1
H26 -5.3 249.4 -352.5
H27 -235.9 -88.1 -310.8
H28 -266.8 -31.2 -63.8

C=C[C@H](S/C=C\CC(=O)O)C(F)(F)F

79 zJ higher:
atom x y z
C1 267.3 -73.3 43.2
C2 176.4 -56.6 136.3
C3 32.8 -86.1 111.0
S4 -64.4 69.5 139.1
C5 -201.0 41.0 35.9
C6 -218.0 95.7 -85.5
C7 -114.3 188.2 -145.4
C8 -2.2 113.7 -217.0
O9 26.9 -0.5 -199.0
O10 78.0 200.1 -283.9
C11 -23.8 -197.6 200.0
F12 36.3 -313.6 175.7
F13 -154.4 -213.8 188.6
F14 -3.2 -171.0 333.9
H15 368.1 -51.8 63.1
H16 238.9 -101.1 -59.7
H17 203.0 -29.2 238.8
H18 10.3 -115.7 11.8
H19 -283.1 -21.1 74.6
H20 -299.0 74.3 -138.4
H21 -160.2 252.0 -226.6
H22 -67.6 253.7 -76.4
H23 150.2 145.8 -319.8

Relaxed:
atom x y z
C1 266.7 -72.0 42.1
C2 175.2 -60.2 138.0
C3 29.6 -85.0 113.2
S4 -62.3 70.6 140.1
C5 -202.2 41.2 36.1
C6 -215.2 97.8 -84.0
C7 -114.8 188.3 -148.2
C8 -0.1 114.3 -212.5
O9 24.9 -2.9 -201.4
O10 76.1 198.3 -285.2
C11 -22.6 -195.9 202.7
F12 39.1 -311.3 174.8
F13 -153.7 -216.5 185.7
F14 -2.6 -170.4 332.2
H15 371.1 -52.9 62.3
H16 238.7 -100.5 -58.4
H17 203.4 -31.0 238.4
H18 13.5 -115.0 9.8
H19 -279.1 -24.2 74.6
H20 -304.7 75.3 -140.8
H21 -160.8 251.2 -224.3
H22 -69.4 255.2 -74.9
H23 148.9 145.7 -320.5